# Reaction enthalpies from bond strengths, calculated (isolated molecules, 298.15 K, bond dissociation enthalpies in kJ/mol, from a machine-learned potential, ±2 kJ/mol)

CC(C)(C)C1CCN(C(C)(C)C)C1 + N -> CN + CC(C)C1CCN(C(C)(C)C)C1: ΔH 52.5 kJ/mol
  broken: C-C in CC(C)(C)C1CCN(C(C)(C)C)C1 362.5, N-H in N 448.6
  formed: C-N in CN 352.4, C-H in CC(C)C1CCN(C(C)(C)C)C1 406.2

O=C(O)Cc1nnno1 + ClCl -> O=C(O)Cl + ClCc1nnno1: ΔH -66.3 kJ/mol
  broken: C-C in O=C(O)Cc1nnno1 341.7, Cl-Cl in ClCl 242.0
  formed: C-Cl in O=C(O)Cl 352.0, C-Cl in ClCc1nnno1 298.0

CNC(=O)NCSC + O -> CNC(=O)NO + CSC: ΔH 178.2 kJ/mol
  broken: N-C in CNC(=O)NCSC 351.0, O-H in O 496.4
  formed: N-O in CNC(=O)NO 278.1, C-H in CSC 391.1

CCc1ccc2ccc(C(C)C)cc2n1 + S -> CS + CCc1ccc2ccc(CC)nc2c1: ΔH 24.3 kJ/mol
  broken: C-C in CCc1ccc2ccc(C(C)C)cc2n1 317.0, S-H in S 380.5
  formed: C-S in CS 311.1, C-H in CCc1ccc2ccc(CC)nc2c1 362.1